Bond strengths (computed, gas phase, 298.15 K, machine-learned potential, ±0.5 kcal/mol)

Oc1ccc2cc(C3CC3)oc2c1:

bond,radicals formed,bond dissociation enthalpy (kcal/mol)
C-O,[OH] + [c]1ccc2cc(C3CC3)oc2c1,110.8
C-C,Oc1ccc2c[c]oc2c1 + [CH]1CC1,121.8
O-H,[O]c1ccc2cc(C3CC3)oc2c1 + [H],82.8
C-H,Oc1[c]cc2cc(C3CC3)oc2c1 + [H],114.3
C-H,Oc1c[c]c2cc(C3CC3)oc2c1 + [H],113.4
C-H,Oc1ccc2[c]c(C3CC3)oc2c1 + [H],119.9
C-H,Oc1ccc2cc([C]3CC3)oc2c1 + [H],94.8
C-H,Oc1ccc2cc(C3[CH]C3)oc2c1 + [H],109.1
C-H,Oc1[c]c2oc(C3CC3)cc2cc1 + [H],115.7

Oc1ccc2cc(O)oc2c1:

bond,radicals formed,bond dissociation enthalpy (kcal/mol)
C-O,[OH] + Oc1cc2cc[c]cc2o1,110.7
C-O,Oc1ccc2c[c]oc2c1 + [OH],119.3
O-H,[O]c1ccc2cc(O)oc2c1 + [H],81.7
C-H,Oc1[c]cc2cc(O)oc2c1 + [H],113.7
C-H,Oc1c[c]c2cc(O)oc2c1 + [H],113.6
C-H,Oc1ccc2[c]c(O)oc2c1 + [H],121.8
O-H,[O]c1cc2ccc(O)cc2o1 + [H],65.7
C-H,Oc1[c]c2oc(O)cc2cc1 + [H],116.0